# Computed tautomers (gas phase, 298.15 K, machine-learned potential, ±0.6 kcal/mol)

{"tautomer_a": "C=C(O)CC=CC(=CO)C(C)(C)C", "tautomer_b": "CC(=O)CC=CC(C=O)C(C)(C)C", "delta_h_a_to_b_kcal_per_mol": -15.7, "delta_g_a_to_b_kcal_per_mol": -16.9}
{"tautomer_a": "C=C(O)C=CCC(=CO)C(C)(C)C", "tautomer_b": "CC(=O)CC=CC(C=O)C(C)(C)C", "delta_h_a_to_b_kcal_per_mol": -17.3, "delta_g_a_to_b_kcal_per_mol": -18.5}
{"tautomer_a": "CC(O)=CC=CC(=CO)C(C)(C)C", "tautomer_b": "CC(=O)CC=CC(C=O)C(C)(C)C", "delta_h_a_to_b_kcal_per_mol": -10.3, "delta_g_a_to_b_kcal_per_mol": -11.2}
{"tautomer_a": "CC(=O)C=CCC(C=O)C(C)(C)C", "tautomer_b": "CC(=O)CC=CC(C=O)C(C)(C)C", "delta_h_a_to_b_kcal_per_mol": 0.5, "delta_g_a_to_b_kcal_per_mol": -0.4}